Conformers, computed (gas phase, atoms numbered as in the SMILES, hydrogens last, machine-learned potential, ±0.1 kcal/mol):

**CC(C)[C@@H]1CCCC[C@@](C)(/C=N\[C@@]23CCCC[C@H]2COCN3)C1**

| conformer | shape | relative energy (kcal/mol) |
| --- | --- | --- |
| 1 | C1-C2-C4-C5 67°; C8-C9-C11-N12 -45°; C11-N12-C13-C14 95° | 0.00 |
| 2 | C1-C2-C4-C5 -68°; C8-C9-C11-N12 -47°; C11-N12-C13-C14 95° | 0.18 |
| 3 | C1-C2-C4-C5 -171°; C8-C9-C11-N12 -42°; C11-N12-C13-C14 93° | 0.96 |
| 4 | C1-C2-C4-C5 -168°; C8-C9-C11-N12 -9°; C11-N12-C13-C14 85° | 2.60 |

**CC(C)[C@@H]1CCCC[C@@H](Cl)C1**

| conformer | shape | relative energy (kcal/mol) |
| --- | --- | --- |
| 1 | C1-C2-C4-C5 76° | 0.00 |
| 2 | C1-C2-C4-C5 173° | 0.75 |
| 3 | C1-C2-C4-C5 179° | 2.06 |
| 4 | C1-C2-C4-C5 71° | 2.44 |
| 5 | C1-C2-C4-C5 52° | 3.12 |

**CC(C)[C@@H]1CCCC[C@H](Cl)C1**

| conformer | shape | relative energy (kcal/mol) |
| --- | --- | --- |
| 1 | C1-C2-C4-C5 -159° | 0.00 |
| 2 | C1-C2-C4-C5 -45° | 0.50 |
| 3 | C1-C2-C4-C5 -174° | 1.27 |
| 4 | C1-C2-C4-C5 171° | 2.61 |
| 5 | C1-C2-C4-C5 -53° | 3.62 |

**CC(C)[C@@H]1CCCC[C@@]1(S)C(F)F**

| conformer | shape | relative energy (kcal/mol) |
| --- | --- | --- |
| 1 | C1-C2-C4-C5 37°; C8-C9-S10-H30 54°; C8-C9-C11-F12 -52°; C2 on C4 equatorial; S10 on C9 axial; C11 on C9 equatorial | 0.00 |
| 2 | C1-C2-C4-C5 37°; C8-C9-S10-H30 169°; C8-C9-C11-F12 -169°; C2 on C4 equatorial; S10 on C9 axial; C11 on C9 equatorial | 1.31 |
| 3 | C1-C2-C4-C5 -156°; C8-C9-S10-H30 44°; C8-C9-C11-F12 -52°; C2 on C4 equatorial; S10 on C9 axial; C11 on C9 equatorial | 2.84 |
| 4 | C1-C2-C4-C5 -4°; C8-C9-S10-H30 163°; C8-C9-C11-F12 -49°; C2 on C4 equatorial; S10 on C9 axial; C11 on C9 equatorial | 3.82 |
| 5 | C1-C2-C4-C5 -86°; C8-C9-S10-H30 -43°; C8-C9-C11-F12 -163°; C2 on C4 equatorial; S10 on C9 axial; C11 on C9 equatorial | 4.52 |

**CC(C)[C@@H]1CCCC[C@]1(S)C(F)F**

| conformer | shape | relative energy (kcal/mol) |
| --- | --- | --- |
| 1 | C1-C2-C4-C5 -85°; C8-C9-S10-H30 -54°; C8-C9-C11-F12 -65°; C2 on C4 equatorial; S10 on C9 equatorial; C11 on C9 axial | 0.00 |
| 2 | C1-C2-C4-C5 -85°; C8-C9-S10-H30 -170°; C8-C9-C11-F12 170°; C2 on C4 equatorial; S10 on C9 equatorial; C11 on C9 axial | 1.15 |
| 3 | C1-C2-C4-C5 -89°; C8-C9-S10-H30 -50°; C8-C9-C11-F12 170°; C2 on C4 equatorial; S10 on C9 equatorial; C11 on C9 axial | 1.58 |
| 4 | C1-C2-C4-C5 56°; C8-C9-S10-H30 -174°; C8-C9-C11-F12 -57°; C2 on C4 axial; S10 on C9 axial; C11 on C9 equatorial | 2.62 |
| 5 | C1-C2-C4-C5 -87°; C8-C9-S10-H30 -32°; C8-C9-C11-F12 174°; C2 on C4 equatorial; S10 on C9 equatorial; C11 on C9 axial | 2.68 |

**CC(C)[C@@H]1CCCC[C@H]1C(=O)Nc1cn[nH]n1**

| conformer | shape | relative energy (kcal/mol) |
| --- | --- | --- |
| 1 | C1-C2-C4-C5 57°; C8-C9-C10-O11 63°; C9-C10-N12-C13 179°; C10-N12-C13-C14 -1°; C2 on C4 equatorial; C10 on C9 equatorial | 0.00 |
| 2 | C1-C2-C4-C5 62°; C8-C9-C10-O11 -117°; C9-C10-N12-C13 179°; C10-N12-C13-C14 3°; C2 on C4 equatorial; C10 on C9 equatorial | 0.83 |
| 3 | C1-C2-C4-C5 -160°; C8-C9-C10-O11 64°; C9-C10-N12-C13 179°; C10-N12-C13-C14 -1°; C2 on C4 equatorial; C10 on C9 equatorial | 1.17 |
| 4 | C1-C2-C4-C5 -61°; C8-C9-C10-O11 79°; C9-C10-N12-C13 175°; C10-N12-C13-C14 2°; C2 on C4 equatorial; C10 on C9 equatorial | 2.22 |
| 5 | C1-C2-C4-C5 -178°; C8-C9-C10-O11 -101°; C9-C10-N12-C13 180°; C10-N12-C13-C14 4°; C2 on C4 equatorial; C10 on C9 equatorial | 3.28 |